## Bond strengths (computed, gas phase, 298.15 K, some bonds left out, ±0.5 kcal/mol)

### O=[N+]([O-])c1nc2ccc(Cl)cc2[nH]1

bond: radicals formed | bond dissociation enthalpy (kcal/mol)
C-Cl: O=[N+]([O-])c1nc2cc[c]cc2[nH]1 + [Cl] (chlorine atom) | 96.5
C-H: O=[N+]([O-])c1nc2[c]cc(Cl)cc2[nH]1 + [H] (hydrogen atom) | 115.6
C-H: O=[N+]([O-])c1nc2c[c]c(Cl)cc2[nH]1 + [H] (hydrogen atom) | 115.1
C-H: O=[N+]([O-])c1nc2ccc(Cl)[c]c2[nH]1 + [H] (hydrogen atom) | 116.1
N-H: O=[N+]([O-])C1=Nc2ccc(Cl)cc2[N]1 + [H] (hydrogen atom) | 102.3
C-N: O=[N+][O-] + Clc1ccc2n[c][nH]c2c1 | 71.4

### C=C(C)C(=O)CC(=O)O

C-C: C=[C]C(=O)CC(=O)O + [CH3] (methyl radical) | 100.4
C-C: C=[C]C + O=[C]CC(=O)O | 95.1
C-C: C=C(C)[C]=O + [CH2]C(=O)O | 78.0
C-C: [CH2]C(=O)C(=C)C + O=[C]O | 85.6
C-O: C=C(C)C(=O)C[C]=O + [OH] (hydroxyl radical) | 109.4
C-H: [CH]=C(C)C(=O)CC(=O)O + [H] (hydrogen atom) | 111.3
C-H: [CH2]C(=C)C(=O)CC(=O)O + [H] (hydrogen atom) | 90.3
C-H: C=C(C)C(=O)[CH]C(=O)O + [H] (hydrogen atom) | 91.3
O-H: C=C(C)C(=O)CC([O])=O + [H] (hydrogen atom) | 110.4

### N#Cc1ccc(CC(Cl)C=O)cc1

C-C: [C]#N + O=CC(Cl)Cc1cc[c]cc1 | 134.0
C-C: N#Cc1cc[c]cc1 + [CH2]C(Cl)C=O | 103.1
C-C: [CH2]c1ccc(C#N)cc1 + O=C[CH]Cl | 66.4
C-Cl: N#Cc1ccc(C[CH]C=O)cc1 + [Cl] (chlorine atom) | 73.1
C-C: N#Cc1ccc(C[CH]Cl)cc1 + [CH]=O (formyl radical) | 79.5
C-H: N#Cc1[c]cc(CC(Cl)C=O)cc1 + [H] (hydrogen atom) | 114.7
C-H: N#Cc1c[c]c(CC(Cl)C=O)cc1 + [H] (hydrogen atom) | 113.1
C-H: N#Cc1ccc([CH]C(Cl)C=O)cc1 + [H] (hydrogen atom) | 88.2
C-H: N#Cc1ccc(C[C](Cl)C=O)cc1 + [H] (hydrogen atom) | 85.3
C-H: N#Cc1ccc(CC(Cl)[C]=O)cc1 + [H] (hydrogen atom) | 90.5

### COCc1ccc(C(=O)OC)o1

C-O: [CH3] (methyl radical) + COC(=O)c1ccc(C[O])o1 | 84.0
C-O: C[O] (methoxy radical) + [CH2]c1ccc(C(=O)OC)o1 | 67.7
C-C: [CH2]OC + COC(=O)c1cc[c]o1 | 107.1
C-C: COCc1cc[c]o1 + CO[C]=O | 113.5
C-O: COCc1ccc([C]=O)o1 + C[O] (methoxy radical) | 99.3
C-O: COCc1ccc(C([O])=O)o1 + [CH3] (methyl radical) | 88.3
C-H: [CH2]OCc1ccc(C(=O)OC)o1 + [H] (hydrogen atom) | 96.6
C-H: CO[CH]c1ccc(C(=O)OC)o1 + [H] (hydrogen atom) | 81.7
C-H: COCc1[c]cc(C(=O)OC)o1 + [H] (hydrogen atom) | 120.2
C-H: COCc1c[c]c(C(=O)OC)o1 + [H] (hydrogen atom) | 120.5
C-H: [CH2]OC(=O)c1ccc(COC)o1 + [H] (hydrogen atom) | 99.1

### C=CC(SC=CCCl)C(=C)C

C-C: [CH]=C (vinyl radical) + C=C(C)[CH]SC=CCCl | 84.0
C-S: C=C[CH]C(=C)C + [S]C=CCCl | 44.7
C-S: C=CC([S])C(=C)C + [CH]=CCCl | 87.6
C-C: [CH]=CSC(C=C)C(=C)C + [CH2]Cl | 99.9
C-Cl: [CH2]C=CSC(C=C)C(=C)C + [Cl] (chlorine atom) | 67.1
C-C: C=C[CH]SC=CCCl + C=[C]C | 80.5
C-C: C=[C]C(C=C)SC=CCCl + [CH3] (methyl radical) | 99.3
C-H: [CH]=CC(SC=CCCl)C(=C)C + [H] (hydrogen atom) | 111.5
C-H: C=[C]C(SC=CCCl)C(=C)C + [H] (hydrogen atom) | 106.6
C-H: C=C[C](SC=CCCl)C(=C)C + [H] (hydrogen atom) | 77.8
C-H: C=CC(S[C]=CCCl)C(=C)C + [H] (hydrogen atom) | 103.1
C-H: C=CC(SC=[C]CCl)C(=C)C + [H] (hydrogen atom) | 109.9
C-H: C=CC(SC=C[CH]Cl)C(=C)C + [H] (hydrogen atom) | 81.2
C-H: [CH]=C(C)C(C=C)SC=CCCl + [H] (hydrogen atom) | 112.2
C-H: [CH2]C(=C)C(C=C)SC=CCCl + [H] (hydrogen atom) | 89.5

### CC(=O)CC(=N)c1ccncc1

C-C: [CH3] (methyl radical) + N=C(C[C]=O)c1ccncc1 | 86.0
C-C: C[C]=O (acetyl radical) + [CH2]C(=N)c1ccncc1 | 73.7
C-C: [CH2]C(C)=O + N=[C]c1ccncc1 | 82.4
C-C: CC(=O)C[C]=N + [c]1ccncc1 | 101.3
C-H: [CH2]C(=O)CC(=N)c1ccncc1 + [H] (hydrogen atom) | 96.0
C-H: CC(=O)[CH]C(=N)c1ccncc1 + [H] (hydrogen atom) | 87.8
N-H: CC(=O)CC(=[N])c1ccncc1 + [H] (hydrogen atom) | 91.7
C-H: CC(=O)CC(=N)c1[c]cncc1 + [H] (hydrogen atom) | 112.7
C-H: CC(=O)CC(=N)c1c[c]ncc1 + [H] (hydrogen atom) | 107.5

### C=CCC(=O)N(C)CCl

C-C: [CH]=C (vinyl radical) + [CH2]C(=O)N(C)CCl | 97.1
C-C: [CH2]C=C (allyl radical) + CN([C]=O)CCl | 72.0
C-N: C=CC[C]=O + C[N]CCl | 92.2
C-N: C=CCC(=O)[N]CCl + [CH3] (methyl radical) | 93.3
C-N: C=CCC(=O)[N]C + [CH2]Cl | 90.9
C-Cl: [CH2]N(C)C(=O)CC=C + [Cl] (chlorine atom) | 78.4
C-H: [CH]=CCC(=O)N(C)CCl + [H] (hydrogen atom) | 111.2
C-H: C=[C]CC(=O)N(C)CCl + [H] (hydrogen atom) | 108.0
C-H: C=C[CH]C(=O)N(C)CCl + [H] (hydrogen atom) | 83.0
C-H: [CH2]N(CCl)C(=O)CC=C + [H] (hydrogen atom) | 95.3